Enthalpies of isomers of C12H22N2 (calculated, gas phase, 298.15 K, ±0.6 kcal/mol):

isomer: enthalpy above the lowest of these (kcal/mol)
- C1CC[C@@H]2N[C@@H]3CCC[C@@H]3[C@@H]2CNC1: 0.0
- C1C[C@@H]2CCC[C@@H]3CNN[C@H]3C[C@H]2C1: 11.2
- C1CNC[C@@H]2CC[C@]23CCCN[C@@H]3C1: 13.7
- CC(C)(C)N1CCCC[C@@H](C#CN)C1: 35.8